## Effects of one substituent (calculated, gas phase, 298.15 K, ±0.02 eV)

### Bond dissociation enthalpy

substituent,molecule,product,bond dissociation enthalpy (eV)
methoxycarbonyl,COC(=O)c1cccc(OC)n1,COC(=O)c1cc[c]c(OC)n1 + [H],4.980
formyl,COc1cccc(C=O)n1,COc1[c]ccc(C=O)n1 + [H],4.987
carbamoyl,COc1cccc(C(N)=O)n1,COc1[c]ccc(C(N)=O)n1 + [H],4.996
mercapto,COc1cccc(S)n1,COc1[c]ccc(S)n1 + [H],5.013
fluoro,COc1cccc(F)n1,COc1[c]ccc(F)n1 + [H],5.040

### Deprotonation enthalpy

substituent,molecule,product,deprotonation enthalpy (eV)
nitro,C=C(C)C(O)C(=O)C[N+](=O)[O-],C=C(C)C([O-])C(=O)C[N+](=O)[O-],15.047
4-(trifluoromethyl)phenyl,C=C(C)C(O)C(=O)Cc1ccc(C(F)(F)F)cc1,C=C(C)C([O-])C(=O)Cc1ccc(C(F)(F)F)cc1,15.334
4-chlorophenyl,C=C(C)C(O)C(=O)Cc1ccc(Cl)cc1,C=C(C)C([O-])C(=O)Cc1ccc(Cl)cc1,15.384
carboxymethyl,C=C(C)C(O)C(=O)CCC(=O)O,C=C(C)C([O-])C(=O)CCC(=O)O,15.654
cyclopropyl,C=C(C)C(O)C(=O)CC1CC1,C=C(C)C([O-])C(=O)CC1CC1,15.703